Conformers, computed (gas phase, atoms numbered as in the SMILES, hydrogens last, ±0.1 kcal/mol):

C[C@H]1COC[C@@H](C(C)(C)O)C1

{"conformer": "1", "shape": "C5-C6-C7-C8 59°; C6-C7-O10-H27 -63°; C1 on C2 equatorial; C7 on C6 equatorial", "relative_energy_kcal_per_mol": 0.00}
{"conformer": "2", "shape": "C5-C6-C7-C8 -174°; C6-C7-O10-H27 -177°; C1 on C2 equatorial; C7 on C6 equatorial", "relative_energy_kcal_per_mol": 0.12}
{"conformer": "3", "shape": "C5-C6-C7-C8 179°; C6-C7-O10-H27 177°; C1 on C2 equatorial; C7 on C6 equatorial", "relative_energy_kcal_per_mol": 0.22}
{"conformer": "4", "shape": "C5-C6-C7-C8 60°; C6-C7-O10-H27 73°; C1 on C2 equatorial; C7 on C6 equatorial", "relative_energy_kcal_per_mol": 0.81}
{"conformer": "5", "shape": "C5-C6-C7-C8 -59°; C6-C7-O10-H27 -36°; hydrogen bond O10-H···O4 2.06 Å", "relative_energy_kcal_per_mol": 3.57}

C[C@H]1COC[C@H](N)[C@@]2(S)[C@@H](NC(=O)c3ccccc3)CCN[C@H]12

{"conformer": "1", "shape": "C5-C6-N7-H33 39°; C6-C8-S9-H35 -59°; C8-C10-N11-C12 -120°; C10-N11-C12-O13 8°; N11-C12-C14-C15 -20°; C6 on C8 equatorial; S9 on C8 axial; N11 on C10 axial; C2 on C23 equatorial; hydrogen bond N7-H···O13 2.03 Å", "relative_energy_kcal_per_mol": 0.00}
{"conformer": "2", "shape": "C5-C6-N7-H33 99°; C6-C8-S9-H35 -20°; C8-C10-N11-C12 -103°; C10-N11-C12-O13 7°; N11-C12-C14-C15 -24°; C6 on C8 equatorial; S9 on C8 axial; N11 on C10 axial; C2 on C23 equatorial; hydrogen bond N7-H···O4 2.12 Å", "relative_energy_kcal_per_mol": 1.37}
{"conformer": "3", "shape": "C5-C6-N7-H33 -69°; C6-C8-S9-H35 -55°; C8-C10-N11-C12 -159°; C10-N11-C12-O13 -7°; N11-C12-C14-C15 162°; hydrogen bond N11-H···N7 1.92 Å", "relative_energy_kcal_per_mol": 2.04}
{"conformer": "4", "shape": "C5-C6-N7-H33 38°; C6-C8-S9-H35 -153°; C8-C10-N11-C12 -119°; C10-N11-C12-O13 11°; N11-C12-C14-C15 -157°; C6 on C8 equatorial; S9 on C8 axial; N11 on C10 axial; C2 on C23 equatorial; hydrogen bond N7-H···O13 2.02 Å", "relative_energy_kcal_per_mol": 2.26}
{"conformer": "5", "shape": "C5-C6-N7-H33 56°; C6-C8-S9-H35 102°; C8-C10-N11-C12 -154°; C10-N11-C12-O13 1°; N11-C12-C14-C15 12°; hydrogen bond N11-H···N7 1.89 Å", "relative_energy_kcal_per_mol": 3.19}

C[C@H]1COC[C@@H](N)[C@]2(S)[C@H](NC(=O)c3ccccc3)CCN[C@@H]12

{"conformer": "1", "shape": "C5-C6-N7-H33 -57°; C6-C8-S9-H35 -90°; C8-C10-N11-C12 151°; C10-N11-C12-O13 -1°; N11-C12-C14-C15 -13°; hydrogen bond N11-H···N7 1.90 Å", "relative_energy_kcal_per_mol": 0.00}
{"conformer": "2", "shape": "C5-C6-N7-H33 79°; C6-C8-S9-H35 -86°; C8-C10-N11-C12 105°; C10-N11-C12-O13 -2°; N11-C12-C14-C15 -154°; C6 on C8 equatorial; S9 on C8 axial; N11 on C10 axial; C2 on C23 equatorial; hydrogen bond N7-H···O13 2.18 Å", "relative_energy_kcal_per_mol": 1.07}
{"conformer": "3", "shape": "C5-C6-N7-H33 59°; C6-C8-S9-H35 -91°; C8-C10-N11-C12 157°; C10-N11-C12-O13 -3°; N11-C12-C14-C15 -175°; hydrogen bond N11-H···N7 1.92 Å", "relative_energy_kcal_per_mol": 1.52}